Electron affinities of radicals (calculated, gas phase, 298.15 K, from a machine-learned potential, ±0.02 eV)

radical,anion,electron affinity (eV)
N[C](CC(F)F)C(=O)O,N[C-](CC(F)F)C(=O)O,1.417
CC(=O)O[CH]C#N,CC(=O)O[CH-]C#N,1.742
CC(C)CCCC[CH]C=O,CC(C)CCCC[CH-]C=O,1.861
[CH2]C(=O)OCC#N,[CH2-]C(=O)OCC#N,2.310